# Tautomers (computed, isolated molecules, 298.15 K, ±0.02 eV)

{"tautomer_a": "CN(C)N1CCC(=CO)CC1", "tautomer_b": "CN(C)N1CCC(C=O)CC1", "delta_h_a_to_b_ev": -0.338, "delta_g_a_to_b_ev": -0.347}
{"tautomer_a": "CN(C)N1CCC(=[N+]([O-])O)CC1", "tautomer_b": "CN(C)N1CCC([N+](=O)[O-])CC1", "delta_h_a_to_b_ev": -0.510, "delta_g_a_to_b_ev": -0.510}
{"tautomer_a": "CN1CCC(C(=N)O)CC1", "tautomer_b": "CN1CCC(C(N)=O)CC1", "delta_h_a_to_b_ev": -0.493, "delta_g_a_to_b_ev": -0.533}
{"tautomer_a": "CN1CCC(=C(N)O)CC1", "tautomer_b": "CN1CCC(C(N)=O)CC1", "delta_h_a_to_b_ev": -1.037, "delta_g_a_to_b_ev": -1.066}
{"tautomer_a": "COC(O)=C1CCN(Br)CC1", "tautomer_b": "COC(=O)C1CCN(Br)CC1", "delta_h_a_to_b_ev": -1.188, "delta_g_a_to_b_ev": -1.168}
{"tautomer_a": "COC(=O)N1CCC(=C(O)OC)CC1", "tautomer_b": "COC(=O)C1CCN(C(=O)OC)CC1", "delta_h_a_to_b_ev": -1.187, "delta_g_a_to_b_ev": -1.166}
{"tautomer_a": "COC(O)=C1CCN(C(C)=O)CC1", "tautomer_b": "COC(=O)C1CCN(C(C)=O)CC1", "delta_h_a_to_b_ev": -1.185, "delta_g_a_to_b_ev": -1.160}
{"tautomer_a": "C=C(O)N1CCC(=C(O)OC)CC1", "tautomer_b": "COC(=O)C1CCN(C(C)=O)CC1", "delta_h_a_to_b_ev": -2.241, "delta_g_a_to_b_ev": -2.236}
{"tautomer_a": "C=C(O)N1CCC(C(=O)OC)CC1", "tautomer_b": "COC(=O)C1CCN(C(C)=O)CC1", "delta_h_a_to_b_ev": -1.045, "delta_g_a_to_b_ev": -1.057}